**Geometry, computed (gas phase, Å, at the energy minimum)**

CCc1ccc(Cl)cc1CC, C10H13Cl

24
CCc1ccc(Cl)cc1CC C10H13Cl
C -1.2697 0.0204 2.4202
H -1.1634 -0.2326 3.4744
H 3.4734 0.9181 0.6461
C 0.0436 0.7454 -1.8748
C -0.3938 -0.8777 1.5469
C -1.7114 -0.9037 -2.0132
C 0.2525 0.4454 -0.5288
H -2.4634 -1.4193 -2.5913
H 2.9833 0.2826 -0.9277
Cl -1.1675 0.4761 -4.2721
C -0.9284 0.0766 -2.6023
H 2.5836 -0.6041 0.5374
C 2.6808 0.3947 0.1127
C 1.3594 1.1578 0.2041
C -1.5006 -1.1997 -0.6731
H -0.6831 -1.9185 1.6977
H 0.6407 1.5060 -2.3596
H -2.1058 -1.9646 -0.2025
H 1.4854 2.1512 -0.2282
H -1.0034 1.0693 2.2919
C -0.5301 -0.5439 0.0843
H 1.0902 1.3051 1.2495
H 0.6460 -0.7962 1.8626
H -2.3184 -0.0883 2.1457

Rotational constants (GHz): 1.508, 0.590, 0.460

CCc1ccc(N)c2c1C[C@@H](C(C)C)[C@@H](F)[C@@]2(Cl)C(N)=O, C16H22ClFN2O

43
CCc1ccc(N)c2c1C[C@@H](C(C)C)[C@@H](F)[C@@]2(Cl)C(N)=O C16H22ClFN2O
H 0.0234 -1.7561 0.0412
H -0.2617 3.8997 1.0161
C 2.3249 -0.0563 0.6004
C -1.9478 1.9670 1.6546
H -0.6892 0.8570 2.8428
C 2.7221 -2.4545 1.2881
H 1.6568 -2.6808 1.2947
Cl -1.3723 2.8152 -0.8625
H 4.1207 -1.1477 0.3139
H 3.0026 -2.1529 2.2969
C -1.1388 1.5361 0.3963
C 3.0004 0.9468 1.2902
H 2.8202 -1.6820 -0.7202
C -1.8463 0.3011 -0.1821
H -0.0594 -2.7250 -2.5239
H -0.7611 0.3671 -1.9906
C -1.0166 -0.3885 -1.2406
C 0.3314 1.3376 0.6481
H -2.0243 1.6274 3.6432
H -1.4938 -2.9755 -3.5072
C 0.9797 0.1551 0.2546
H 4.0397 0.7944 1.5534
H -0.5399 -1.5076 -3.7093
H -3.5356 -1.8039 -3.1767
C -3.0550 -1.0023 -2.6169
C 2.3905 2.1454 1.6164
H 0.9500 -1.2311 -1.3432
H -2.0738 -2.2463 -1.1747
H 2.9498 2.9256 2.1167
O -2.9150 2.6927 1.5720
C 1.0538 2.3646 1.2917
H 1.0842 4.2815 1.9199
H -2.8243 0.6208 -0.5328
H -2.8160 -0.2010 -3.3192
N -1.5366 1.3901 2.7998
N 0.4380 3.5569 1.6564
C 3.0476 -1.3422 0.2909
H 3.2606 -3.3695 1.0433
C -0.9139 -2.2232 -2.9737
F -2.0649 -0.6119 0.8512
C 0.2629 -0.8850 -0.5742
C -1.7882 -1.5181 -1.9398
H -3.7848 -0.6207 -1.9054

Rotational constants (GHz): 0.319, 0.309, 0.196

CCc1ccc(N)c2c1C[C@@H](C(C)C)[C@H](F)[C@@]2(Cl)C(N)=O, C16H22ClFN2O

43
CCc1ccc(N)c2c1C[C@@H](C(C)C)[C@H](F)[C@@]2(Cl)C(N)=O C16H22ClFN2O
H 1.0948 0.7247 1.4938
C -0.9342 0.9685 0.8379
C 3.2693 -0.3326 0.5104
C -0.8996 3.5252 0.6174
C -0.5717 2.4371 2.8525
H -1.2851 0.1886 1.5204
N -0.8973 -3.1408 -2.2103
H -1.4055 3.4909 -0.3468
H -2.3280 2.3367 1.6525
H -3.9664 -1.2783 -1.9302
H -0.7946 1.5727 3.4792
C 0.8320 -0.5360 -0.2041
C -1.5779 -0.6602 -0.9792
H 3.1294 0.7486 0.4948
C 0.1022 -2.4390 -1.5377
H 0.5121 2.5129 2.7535
Cl -2.6731 -1.6621 0.0876
H -1.1636 1.3939 -1.2579
C -1.6372 0.7856 -0.4833
N -3.3453 -1.0540 -2.6842
H -1.2053 4.4448 1.1159
O -1.3766 -0.1040 -3.2731
C 3.4124 -0.8172 1.9535
H 4.2289 -0.3055 2.4621
C -2.0961 -0.6084 -2.4376
C 1.4099 -2.9140 -1.5434
C 0.5455 0.7408 0.5543
C 2.4136 -2.2038 -0.9081
H -0.9149 3.3297 3.3748
H 3.4278 -2.5831 -0.9311
C -0.1791 -1.2163 -0.8995
C -1.2484 2.3240 1.4906
H -3.7184 -0.8634 -3.5961
C 2.1471 -1.0244 -0.2209
H -1.7871 -3.1690 -1.7373
H -0.6107 -4.0624 -2.4956
H 1.6335 -3.8447 -2.0489
H 3.6135 -1.8878 1.9743
H 0.9393 1.5857 -0.0195
H 4.2004 -0.5276 -0.0237
F -2.9672 1.1760 -0.4173
H 0.1742 3.5944 0.4392
H 2.4976 -0.6461 2.5212

Rotational constants (GHz): 0.322, 0.306, 0.189

CCc1ccc(N)cc1NCC(F)(F)F, C10H13F3N2

28
CCc1ccc(N)cc1NCC(F)(F)F C10H13F3N2
C 0.8020 -0.4200 3.5291
H 1.7036 0.7914 2.0742
H 0.9195 3.5767 -2.8181
C -1.0317 0.2060 -2.2123
H 1.0963 2.0382 0.4010
H -1.6406 -0.2989 -2.9520
F -0.3754 -0.9912 3.8289
H -0.5492 -0.9755 1.4722
F 1.6941 -1.4017 3.4040
C 0.6983 0.4314 2.2896
C -0.8286 -0.4152 -0.9878
H 1.6709 3.5790 -1.3410
C -0.0405 0.2589 -0.0347
H -2.1894 -1.9753 -1.4384
H -1.8806 -1.8143 0.2655
F 1.1635 0.3257 4.5766
H 0.4774 -2.7037 -0.1158
H -0.7768 -3.8614 -0.5737
C -1.3958 -1.7821 -0.7159
N 0.2010 -0.3613 1.1968
C -0.4802 1.4435 -2.5245
C -0.3440 -2.8887 -0.8061
N 0.8196 3.3734 -1.8376
C 0.3024 2.0989 -1.5804
C 0.5084 1.5047 -0.3333
H -0.6616 1.8971 -3.4894
H 0.0689 1.2938 2.5366
H 0.0684 -2.9294 -1.8134

Rotational constants (GHz): 0.872, 0.337, 0.261

CCc1ccc(N)nc1[N+](=O)[O-], C7H9N3O2

21
CCc1ccc(N)nc1[N+](=O)[O-] C7H9N3O2
H -0.1782 2.9741 1.0266
O 0.0553 -2.2543 -1.7440
C -0.0902 -1.6943 1.1321
N 0.7602 0.9495 -1.4826
C 0.1210 -0.3709 0.4513
O 2.0012 -1.3974 -2.1935
C 0.5644 -0.1923 -0.8463
H 0.5248 -2.4637 0.6698
H 1.1571 3.1705 -2.3607
H 0.7479 4.0793 -0.9912
N 0.5991 3.2439 -1.5273
H -1.8939 -2.2419 0.0776
C -1.5556 -2.1236 1.1047
H -2.1847 -1.3779 1.5909
C 0.0291 2.0497 0.5069
C 0.4759 2.0685 -0.8251
H -0.4615 0.7925 2.1584
N 0.9051 -1.3756 -1.6655
H -1.6885 -3.0711 1.6243
C -0.1335 0.8316 1.1276
H 0.2449 -1.5966 2.1663

Rotational constants (GHz): 1.324, 0.831, 0.554

CCc1ccc(/N=C/[C@@H]2CC[C@@H]3OCNC[C@H]3C2)cc1, C17H24N2O

44
CCc1ccc(/N=C/[C@@H]2CC[C@@H]3OCNC[C@H]3C2)cc1 C17H24N2O
H 5.6998 -0.7596 0.3774
H 2.8181 1.6080 2.2289
N 4.0933 -2.0310 0.9393
H -5.4318 -1.8415 -2.3727
H -3.4391 -0.4758 -2.7330
C 3.4881 -1.0265 1.8068
H 1.9339 0.6897 -1.5781
H 2.8631 -1.5213 2.5502
H 1.3688 0.6400 2.4994
H 4.6488 -2.6876 1.4713
C -5.5408 -1.5027 -1.3414
H -1.2758 0.3274 -1.8616
C -0.0537 1.4283 0.3364
O 4.1315 -0.5993 -0.9174
H -2.4530 -0.7732 2.0930
H -5.8937 -2.3571 -0.7618
H -0.6006 2.0485 -0.3855
H -6.2487 0.4733 -1.8734
N -0.5233 0.3164 0.7352
C 3.5217 0.4506 -0.1817
C 2.6504 -0.1022 0.9383
H 2.8948 3.1156 0.0257
H -6.7053 -0.0365 -0.2522
C -1.7477 -0.1234 0.1841
C 2.0958 2.4756 -0.3564
C 2.0264 1.0418 1.7280
H 0.9707 2.8874 1.4115
H -4.6330 -1.5658 1.2227
C 4.9167 -1.3987 -0.0699
H 4.2440 -0.4265 2.3413
H 5.3819 -2.1621 -0.6883
C 2.7121 1.3100 -1.1258
H 1.4906 3.0933 -1.0232
H -7.5419 -0.7104 -1.6545
C -6.5746 -0.3792 -1.2783
C -4.2031 -1.0583 -0.8171
C -2.0242 -0.0567 -1.1812
C 1.2440 1.9989 0.8303
C -3.2407 -0.5216 -1.6693
H 1.8607 -0.6993 0.4784
C -2.6891 -0.6919 1.0413
H 3.3504 1.6746 -1.9308
H 4.3201 1.0656 0.2692
C -3.9057 -1.1369 0.5448

Rotational constants (GHz): 0.751, 0.136, 0.131